Computed geometry (gas phase, Å, at the energy minimum)

34
C10H20N2O2
O 2.2083 -1.8444 -1.9923
H -1.3381 -2.4094 2.5464
C -0.9331 -1.9434 1.6488
H -3.1508 -0.9821 2.6626
H 2.4141 1.3018 -2.0316
H -3.2254 0.6039 1.9190
H 0.0924 -0.3735 -2.1206
H 0.8103 -0.9874 0.1005
H -1.8218 1.1138 -2.0499
C 4.1245 -0.5463 -2.6022
C -0.6769 0.2736 2.7703
H 4.7791 -1.1505 -1.9798
C -1.3451 -0.4724 1.6111
N -0.9912 0.0824 0.2826
H 4.2025 -0.9132 -3.6235
H 0.1470 -2.0725 1.6761
H -1.3231 -2.4655 0.7760
C 0.6161 0.3680 -1.5085
C 2.7036 -0.7384 -2.1337
H -2.5118 1.5258 0.2375
H 4.4473 0.4918 -2.5697
C 0.4260 0.0182 -0.0427
N 2.0073 0.3967 -1.8786
C -2.8624 -0.4131 1.7798
H -0.9683 1.3240 2.7897
C -1.4464 1.4433 0.0342
H -1.5016 2.8143 -1.6297
H 0.4095 0.2177 2.7058
H -3.3551 -0.8470 0.9098
C -1.2221 1.7834 -1.4252
H -0.9167 2.1819 0.6555
H 1.0323 0.7226 0.5488
O 0.1460 1.6674 -1.7861
H -0.9763 -0.1716 3.7194
SMILES: CC(=O)N[C@H]1CN(C(C)(C)C)CCO1

25
C12H10N2O
C -2.7074 1.7329 0.6885
H -0.2917 -2.0714 1.4356
N -2.0286 -0.4619 0.7971
C 2.7515 -1.3911 -2.2125
H 0.8407 -0.9202 2.1538
H 0.5651 1.5876 1.4410
C 1.3904 -1.6706 -2.3041
C -1.4395 2.2311 1.0025
O -3.7741 3.8423 0.5081
C 1.1274 -1.2304 0.0577
C 3.2992 -1.0315 -0.9879
C 0.5835 -1.5894 -1.1770
C 0.2341 -1.1318 1.2727
H 4.3550 -0.8140 -0.9079
N -2.9875 0.4391 0.5866
H 3.3784 -1.4535 -3.0904
C 2.4883 -0.9507 0.1412
C -0.4516 1.3035 1.2071
H -0.4758 -1.8014 -1.2482
H 2.9197 -0.6758 1.0955
C -3.8592 2.6387 0.4397
C -0.7956 -0.0524 1.0983
H 0.9581 -1.9498 -3.2545
H -4.7973 2.1229 0.1882
H -1.2829 3.2978 1.0687
SMILES: O=Cc1ccc(Cc2ccccc2)nn1

34
C11H17N3O2S
C -2.2906 -0.8412 1.5534
S -1.0727 1.4057 -0.4503
C 2.4218 2.9732 0.0690
H 2.2857 0.1927 -0.2993
H -0.0217 -2.5890 -2.9088
C 1.6188 0.8967 -0.7999
H 0.8873 3.0283 1.6569
O -1.9276 1.9587 0.5521
H -1.6273 -3.7592 3.1235
H 1.1636 0.3835 -1.6461
N -0.6473 -2.4073 -2.1357
H 3.3808 1.9200 -1.6088
H 1.8315 2.6842 -1.9816
H -2.8329 0.0877 1.6389
C -2.3197 -1.8021 2.5530
C 0.5748 1.4022 0.2185
H 0.5139 0.7607 1.0983
C -1.5302 -1.0915 0.4151
C 0.9894 2.8449 0.5907
C -1.6164 -2.9838 2.3694
C 2.3926 2.1493 -1.2144
C -0.8385 -2.3107 0.3193
H -1.4246 -3.0488 -2.2290
H 0.3486 3.5587 0.0719
N -1.4658 -0.1695 -0.6526
H -1.1574 -0.5815 -1.5336
C 0.0429 -2.6363 -0.8602
N -0.8976 -3.2413 1.2746
O -1.0342 1.9576 -1.7674
H -2.8944 -1.6434 3.4535
H 3.1233 2.5281 0.7783
H 2.7150 4.0096 -0.0868
H 0.9149 -1.9772 -0.8423
H 0.3941 -3.6589 -0.7198
SMILES: NCc1ncccc1NS(=O)(=O)C1CCCC1